Calculated bonds broken and formed (gas phase, 298.15 K, bond dissociation enthalpies in kJ/mol, ±2 kJ/mol):

CN(C)c1ccncc1C(=O)O + C -> CC(=O)O + CN(C)c1ccncc1; broken C-C in CN(C)c1ccncc1C(=O)O 424.6, C-H in C 438.0; formed C-C in CC(=O)O 392.3, C-H in CN(C)c1ccncc1 468.4; ΔH 862.6 - 860.7 = 1.9 kJ/mol

COc1cncc(Cl)c1 + BrBr -> Br + COc1cnc(Br)c(Cl)c1; broken H-C in COc1cncc(Cl)c1 457.8, Br-Br in BrBr 192.5; formed H-Br in Br 364.7, C-Br in COc1cnc(Br)c(Cl)c1 323.1; ΔH 650.3 - 687.8 = -37.5 kJ/mol

O=C(O)CNC(=O)c1cccc(C2CC2)c1 + ClCl -> O=C(O)CNC(=O)c1ccc(Cl)c(C2CC2)c1 + Cl; broken C-H in O=C(O)CNC(=O)c1cccc(C2CC2)c1 469.8, Cl-Cl in ClCl 242.0; formed C-Cl in O=C(O)CNC(=O)c1ccc(Cl)c(C2CC2)c1 402.0, H-Cl in Cl 431.1; ΔH 711.8 - 833.1 = -121.3 kJ/mol

NCOC(=O)CC(=O)O + C -> CC(=O)CC(=O)OCN + O; broken C-O in NCOC(=O)CC(=O)O 459.6, C-H in C 438.0; formed C-C in CC(=O)CC(=O)OCN 356.4, O-H in O 496.4; ΔH 897.6 - 852.8 = 44.8 kJ/mol

O=[N+]([O-])c1ccc(Br)o1 + Cl -> O=[N+]([O-])c1ccc(Cl)o1 + Br; broken C-Br in O=[N+]([O-])c1ccc(Br)o1 359.0, Cl-H in Cl 431.1; formed C-Cl in O=[N+]([O-])c1ccc(Cl)o1 422.5, Br-H in Br 364.7; ΔH 790.1 - 787.2 = 2.9 kJ/mol

N#Cc1ccc(P(=O)(O)O)o1 + Cl -> O=P(O)(O)c1ccc(Cl)o1 + C#N; broken C-C in N#Cc1ccc(P(=O)(O)O)o1 573.2, Cl-H in Cl 431.1; formed C-Cl in O=P(O)(O)c1ccc(Cl)o1 421.9, C-H in C#N 528.3; ΔH 1004.3 - 950.2 = 54.1 kJ/mol